Reaction enthalpies from bond strengths (computed, isolated molecules, 298.15 K, bond dissociation enthalpies in kJ/mol, ±1.8 kJ/mol)

CC(C)C(C)Cl + hydrogen ([H][H]) → propane (CCC) + chloroethane (CCCl): ΔH -24 kJ/mol
  broken: C-C in CC(C)C(C)Cl 360, H-H in hydrogen ([H][H]) 435
  formed: C-H in propane (CCC) 412, C-H in chloroethane (CCCl) 407